## Calculated conformers of C=C(O)Cc1ccco1 (gas phase, atoms numbered as in the SMILES, hydrogens last, from a machine-learned potential, ±0.4 kJ/mol)

conformer	shape	energy above the lowest (kJ/mol)
1	C1-C2-O3-H12 166°; C1-C2-C4-C5 -127°; C2-C4-C5-C6 110°	0.0
2	C1-C2-O3-H12 0°; C1-C2-C4-C5 110°; C2-C4-C5-C6 -14°	3.1
3	C1-C2-O3-H12 175°; C1-C2-C4-C5 -7°; C2-C4-C5-C6 100°	8.3

17
C=C(O)Cc1ccco1 conformer 1, 0.0 kJ/mol
C 2.444 0.225 1.619
C 1.534 0.652 0.745
O 1.925 1.162 -0.458
C 0.054 0.668 1.021
C -0.747 -0.026 -0.023
C -1.455 -1.180 -0.063
C -1.971 -1.297 -1.396
C -1.536 -0.208 -2.068
O -0.787 0.587 -1.248
H 2.134 -0.146 2.582
H 3.495 0.255 1.379
H 1.164 1.214 -1.043
H -0.136 0.193 1.980
H -0.280 1.708 1.088
H -1.590 -1.865 0.755
H -2.584 -2.085 -1.795
H -1.663 0.144 -3.074

17
C=C(O)Cc1ccco1 conformer 2, 3.1 kJ/mol
C -1.038 -0.542 2.473
C -1.252 -0.116 1.228
O -2.204 -0.629 0.396
C -0.485 0.984 0.566
C 0.403 0.483 -0.520
C 0.852 -0.744 -0.878
C 1.709 -0.545 -2.010
C 1.711 0.787 -2.249
O 0.918 1.434 -1.349
H -0.267 -0.089 3.073
H -1.625 -1.340 2.908
H -2.668 -1.333 0.855
H 0.104 1.508 1.318
H -1.190 1.701 0.141
H 0.597 -1.673 -0.400
H 2.243 -1.292 -2.569
H 2.192 1.407 -2.981

17
C=C(O)Cc1ccco1 conformer 3, 8.3 kJ/mol
C 0.993 0.422 -1.904
C 0.386 1.392 -1.227
O 0.328 2.656 -1.753
C -0.249 1.253 0.131
C -0.310 -0.133 0.652
C 0.447 -0.830 1.536
C -0.107 -2.150 1.591
C -1.157 -2.148 0.736
O -1.298 -0.927 0.153
H 1.054 -0.570 -1.489
H 1.429 0.622 -2.870
H -0.209 3.212 -1.186
H 0.307 1.869 0.841
H -1.265 1.658 0.083
H 1.296 -0.451 2.076
H 0.229 -2.980 2.186
H -1.874 -2.893 0.444